# Conformers (calculated, isolated molecules, atoms numbered as in the SMILES, hydrogens last, ±0.004 eV)

## COC(=O)N(C(=O)O)C1CCC1

conformer: shape | relative energy (eV)
- 1: C1-O2-C3-O4 0°; O2-C3-N5-C6 180°; C3-N5-C6-O7 -180°; N5-C6-O8-H16 0°; C3-N5-C9-C10 -124°; hydrogen bond O8-H···O4 1.61 Å | 0.000
- 2: C1-O2-C3-O4 0°; O2-C3-N5-C6 -180°; C3-N5-C6-O7 180°; N5-C6-O8-H16 0°; C3-N5-C9-C10 -57°; hydrogen bond O8-H···O4 1.61 Å | 0.009
- 3: C1-O2-C3-O4 -3°; O2-C3-N5-C6 161°; C3-N5-C6-O7 -163°; N5-C6-O8-H16 -5°; C3-N5-C9-C10 -44°; hydrogen bond O8-H···O4 1.65 Å | 0.026
- 4: C1-O2-C3-O4 1°; O2-C3-N5-C6 3°; C3-N5-C6-O7 178°; N5-C6-O8-H16 0°; C3-N5-C9-C10 -122° | 0.203
- 5: C1-O2-C3-O4 -4°; O2-C3-N5-C6 -29°; C3-N5-C6-O7 -156°; N5-C6-O8-H16 -2°; C3-N5-C9-C10 -148° | 0.216

## CO[C@H]1CC[C@@H](Cc2nncs2)[C@H](NC(C)=O)N1

- 1: C1-O2-C3-C4 72°; C5-C6-C7-C8 -66°; C6-C7-C8-N9 100°; C6-C13-N14-C15 106°; C13-N14-C15-C16 173°; O2 on C3 axial; C7 on C6 equatorial; N14 on C13 equatorial | 0.000
- 2: C1-O2-C3-C4 171°; C5-C6-C7-C8 -167°; C6-C7-C8-N9 22°; C6-C13-N14-C15 175°; C13-N14-C15-C16 -172°; O2 on C3 equatorial; C7 on C6 axial; N14 on C13 axial; hydrogen bond N18-H···O17 2.24 Å | 0.077
- 3: C1-O2-C3-C4 167°; C5-C6-C7-C8 -164°; C6-C7-C8-N9 49°; C6-C13-N14-C15 148°; C13-N14-C15-C16 -1°; O2 on C3 axial; C7 on C6 equatorial; N14 on C13 equatorial | 0.116
- 4: C1-O2-C3-C4 173°; C5-C6-C7-C8 -61°; C6-C7-C8-N9 -54°; C6-C13-N14-C15 100°; C13-N14-C15-C16 169°; O2 on C3 axial; C7 on C6 equatorial; N14 on C13 equatorial | 0.117
- 5: C1-O2-C3-C4 79°; C5-C6-C7-C8 -59°; C6-C7-C8-N9 -49°; C6-C13-N14-C15 171°; C13-N14-C15-C16 -175°; O2 on C3 equatorial; C7 on C6 axial; N14 on C13 axial | 0.121

## CO[C@H]1CC[C@@H](Cc2nncs2)[C@@H](NC(C)=O)N1

- 1: C1-O2-C3-C4 -56°; C5-C6-C7-C8 -157°; C6-C7-C8-N9 -109°; C6-C13-N14-C15 -80°; C13-N14-C15-C16 173°; O2 on C3 equatorial; C7 on C6 axial; N14 on C13 equatorial | 0.000
- 2: C1-O2-C3-C4 172°; C5-C6-C7-C8 -157°; C6-C7-C8-N9 -108°; C6-C13-N14-C15 -80°; C13-N14-C15-C16 171°; O2 on C3 equatorial; C7 on C6 axial; N14 on C13 equatorial | 0.001
- 3: C1-O2-C3-C4 168°; C5-C6-C7-C8 -178°; C6-C7-C8-N9 -110°; C6-C13-N14-C15 -74°; C13-N14-C15-C16 -176°; O2 on C3 equatorial; C7 on C6 axial; N14 on C13 equatorial | 0.018
- 4: C1-O2-C3-C4 167°; C5-C6-C7-C8 -63°; C6-C7-C8-N9 108°; C6-C13-N14-C15 -59°; C13-N14-C15-C16 -174°; O2 on C3 equatorial; C7 on C6 axial; N14 on C13 equatorial | 0.062
- 5: C1-O2-C3-C4 167°; C5-C6-C7-C8 -65°; C6-C7-C8-N9 -20°; C6-C13-N14-C15 -74°; C13-N14-C15-C16 -168°; O2 on C3 equatorial; C7 on C6 axial; N14 on C13 equatorial | 0.152

## N[C@H](COc1ccccc1)OC(F)(F)F

- 1: H16-N1-C2-C3 55°; N1-C2-C3-O4 -54°; C2-C3-O4-C5 178°; C3-O4-C5-C6 2°; N1-C2-O11-C12 -93° | 0.000
- 2: H16-N1-C2-C3 58°; N1-C2-C3-O4 66°; C2-C3-O4-C5 180°; C3-O4-C5-C6 0°; N1-C2-O11-C12 -96° | 0.062
- 3: H16-N1-C2-C3 57°; N1-C2-C3-O4 -57°; C2-C3-O4-C5 -179°; C3-O4-C5-C6 -3°; N1-C2-O11-C12 -171° | 0.062
- 4: H16-N1-C2-C3 177°; N1-C2-C3-O4 -52°; C2-C3-O4-C5 -106°; C3-O4-C5-C6 15°; N1-C2-O11-C12 -132° | 0.074

## CSCNC(=O)[C@H](N)CN

- 1: C1-S2-C3-N4 -65°; S2-C3-N4-C5 106°; C3-N4-C5-O6 4°; N4-C5-C7-N8 18°; C5-C7-N8-H18 -159°; hydrogen bond N4-H···N8 2.15 Å | 0.000
- 2: C1-S2-C3-N4 -65°; S2-C3-N4-C5 102°; C3-N4-C5-O6 5°; N4-C5-C7-N8 171°; C5-C7-N8-H18 40°; hydrogen bond N4-H···N10 2.01 Å | 0.056
- 3: C1-S2-C3-N4 66°; S2-C3-N4-C5 -104°; C3-N4-C5-O6 -4°; N4-C5-C7-N8 -26°; C5-C7-N8-H18 -79°; hydrogen bond N10-H···O6 2.19 Å | 0.057
- 4: C1-S2-C3-N4 65°; S2-C3-N4-C5 -104°; C3-N4-C5-O6 -4°; N4-C5-C7-N8 163°; C5-C7-N8-H18 38°; hydrogen bond N4-H···N10 2.01 Å | 0.064
- 5: C1-S2-C3-N4 -176°; S2-C3-N4-C5 -99°; C3-N4-C5-O6 -7°; N4-C5-C7-N8 -22°; C5-C7-N8-H18 -86°; hydrogen bond N4-H···N8 2.13 Å | 0.067

## CC(=O)[C@H](O)C(=O)OCF

- 1: C1-C2-C4-O5 -176°; C2-C4-O5-H15 -8°; C2-C4-C6-O7 -91°; C4-C6-O8-C9 -176°; C6-O8-C9-F10 81°; hydrogen bond O5-H···O3 1.98 Å | 0.000
- 2: C1-C2-C4-O5 -178°; C2-C4-O5-H15 -8°; C2-C4-C6-O7 89°; C4-C6-O8-C9 171°; C6-O8-C9-F10 -83°; hydrogen bond O5-H···O3 1.98 Å | 0.009
- 3: C1-C2-C4-O5 31°; C2-C4-O5-H15 -120°; C2-C4-C6-O7 116°; C4-C6-O8-C9 -179°; C6-O8-C9-F10 82°; hydrogen bond O5-H···O7 2.05 Å | 0.052
- 4: C1-C2-C4-O5 -178°; C2-C4-O5-H15 -6°; C2-C4-C6-O7 20°; C4-C6-O8-C9 -177°; C6-O8-C9-F10 -83°; hydrogen bond O5-H···O3 1.97 Å | 0.060
- 5: C1-C2-C4-O5 -58°; C2-C4-O5-H15 -102°; C2-C4-C6-O7 104°; C4-C6-O8-C9 175°; C6-O8-C9-F10 85°; hydrogen bond O5-H···O7 2.12 Å | 0.060